Computed bonds broken and formed (isolated molecules, 298.15 K, bond dissociation enthalpies in kJ/mol, ±2 kJ/mol):

NC(S)C(=O)NCBr + [H][H] (hydrogen) -> NCC(=O)NCBr + S (hydrogen sulfide): ΔH -51 kJ/mol
  broken: C-S in NC(S)C(=O)NCBr 258, H-H in [H][H] (hydrogen) 435
  formed: C-H in NCC(=O)NCBr 364, S-H in S (hydrogen sulfide) 380

NC(S)C(=O)NCC=O + C (methane) -> CCNC(=O)C(N)S + C=O (formaldehyde): ΔH 42 kJ/mol
  broken: C-C in NC(S)C(=O)NCC=O 321, C-H in C (methane) 438
  formed: C-C in CCNC(=O)C(N)S 349, C-H in C=O (formaldehyde) 368